Computed enthalpies of isomers (gas phase, 298.15 K)

**C7H12S (±1.5 kJ/mol)**

| isomer | ΔH relative to the lowest isomer listed (kJ/mol) |
| --- | --- |
| CS/C=C\CC1CC1 | 118 |
| CS[C@H]1CC=CCC1 | 7 |
| CCC1=CCC[C@H]1S | 0 |

**C9H13NOS (±0.9 kJ/mol)**

| isomer | ΔH relative to the lowest isomer listed (kJ/mol) |
| --- | --- |
| CN(/C=C/CO)Cc1cccs1 | 0 |
| CN(/C=C\CO)Cc1cccs1 | 18 |

**C17H12ClN3O3 (±1.4 kJ/mol)**

| isomer | ΔH relative to the lowest isomer listed (kJ/mol) |
| --- | --- |
| CC(=O)/C(=N\O)c1nccc2c1[C@H](C#Cc1cccnc1)[C@@H](Cl)O2 | 7 |
| CC(=O)/C(=N/O)c1nccc2c1[C@H](C#Cc1cccnc1)[C@H](Cl)O2 | 8 |
| CC(=O)/C(=N/O)c1nccc2c1[C@H](C#Cc1cccnc1)[C@@H](Cl)O2 | 0 |
| CC(=O)/C(=N\O)c1nccc2c1[C@H](C#Cc1cccnc1)[C@H](Cl)O2 | 14 |

**C16H19N3O3S2 (±4 kJ/mol)**

| isomer | ΔH relative to the lowest isomer listed (kJ/mol) |
| --- | --- |
| CC(C)[C@](C)(c1ccsn1)c1[nH]ccc1S(=O)(=O)Nc1ccoc1 | 36 |
| c1cnnc(OC[C@]23CCCC[C@]2(Oc2nccs2)SCOC3)c1 | 104 |
| O=S(=O)(Nc1ccc(OC[C@H]2CCCCS2)cc1)c1ccncn1 | 0 |
| C[C@H](c1ccc(NO)cc1)[C@H](S)Cc1cnncc1C(=O)OCS | 153 |

**C4H6BF3O4 (±2 kJ/mol)**

| isomer | ΔH relative to the lowest isomer listed (kJ/mol) |
| --- | --- |
| OB(O)[C@H](O)/C=C/OC(F)(F)F | 87 |
| OB(O)/C=C\[C@H](O)OC(F)(F)F | 53 |
| O=C(CB(O)O)[C@H](O)C(F)(F)F | 0 |

**C8H13NO (±0.8 kJ/mol)**

| isomer | ΔH relative to the lowest isomer listed (kJ/mol) |
| --- | --- |
| CN(C)/C=C(/C=O)C1CC1 | 0 |
| CN(C)/C=C(\C=O)C1CC1 | 15 |

**C13H26N2O2SSi (±1.2 kJ/mol)**

| isomer | ΔH relative to the lowest isomer listed (kJ/mol) |
| --- | --- |
| C[Si](C)(C)[C@H]1CO[C@]2(CO[C@@H]3CCSC3)NCN[C@@H]12 | 114 |
| C[Si](C)(C)[C@H]1CO[C@]2(CO[C@H]3CCSC3)NCN[C@H]12 | 4 |
| C[Si](C)(C)[C@H]1CO[C@]2(CO[C@@H]3CCSC3)NCN[C@H]12 | 0 |

**C7H10N2O (±0.8 kJ/mol)**

| isomer | ΔH relative to the lowest isomer listed (kJ/mol) |
| --- | --- |
| N#CC/C=C\C(=O)CCN | 6 |
| N#CC/C=C/C(=O)CCN | 0 |